## Computed enthalpies of homolysis (isolated molecules, 298.15 K, from a machine-learned potential, ±2 kJ/mol)

### CC(=O)N1CCC(C(=O)O)CC1=O

bond  radicals formed                                     enthalpy of homolysis (kJ/mol)
C-C   [CH3] (methyl radical) + O=[C]N1CCC(C(=O)O)CC1=O    372
C-C   CC(=O)N1CC[CH]CC1=O + O=[C]O                        373
C-H   CC(=O)N1CC[C](C(=O)O)CC1=O + [H] (hydrogen atom)    374
C-H   CC(=O)N1CCC(C(=O)O)[CH]C1=O + [H] (hydrogen atom)   390
C-H   CC(=O)N1[CH]CC(C(=O)O)CC1=O + [H] (hydrogen atom)   391
C-N   C[C]=O (acetyl radical) + O=C1CC(C(=O)O)CC[N]1      401
C-H   [CH2]C(=O)N1CCC(C(=O)O)CC1=O + [H] (hydrogen atom)  410
C-H   CC(=O)N1C[CH]C(C(=O)O)CC1=O + [H] (hydrogen atom)   414
C-O   CC(=O)N1CCC([C]=O)CC1=O + [OH] (hydroxyl radical)   459
O-H   CC(=O)N1CCC(C([O])=O)CC1=O + [H] (hydrogen atom)    462

### CC(=O)N1CCC(C(C)(C)C)CC1=O

bond  radicals formed                                         enthalpy of homolysis (kJ/mol)
C-C   CC(=O)N1CC[CH]CC1=O + C[C](C)C (tert-butyl radical)     345
C-C   C[C](C)C1CCN(C(C)=O)C(=O)C1 + [CH3] (methyl radical)    361
C-C   [CH3] (methyl radical) + CC(C)(C)C1CCN([C]=O)C(=O)C1    370
C-H   CC(=O)N1CCC(C(C)(C)C)[CH]C1=O + [H] (hydrogen atom)     383
C-H   CC(=O)N1[CH]CC(C(C)(C)C)CC1=O + [H] (hydrogen atom)     394
C-H   CC(=O)N1CC[C](C(C)(C)C)CC1=O + [H] (hydrogen atom)      398
C-N   C[C]=O (acetyl radical) + CC(C)(C)C1CC[N]C(=O)C1        400
C-H   [CH2]C(=O)N1CCC(C(C)(C)C)CC1=O + [H] (hydrogen atom)    409
C-H   CC(=O)N1C[CH]C(C(C)(C)C)CC1=O + [H] (hydrogen atom)     410
C-H   [CH2]C(C)(C)C1CCN(C(C)=O)C(=O)C1 + [H] (hydrogen atom)  425

### CC(=O)N1CCC(C(F)(F)F)CC1=O

bond  radicals formed                                       enthalpy of homolysis (kJ/mol)
C-C   [CH3] (methyl radical) + O=[C]N1CCC(C(F)(F)F)CC1=O    373
C-H   CC(=O)N1CCC(C(F)(F)F)[CH]C1=O + [H] (hydrogen atom)   393
C-H   CC(=O)N1[CH]CC(C(F)(F)F)CC1=O + [H] (hydrogen atom)   395
C-N   C[C]=O (acetyl radical) + O=C1CC(C(F)(F)F)CC[N]1      401
C-C   CC(=O)N1CC[CH]CC1=O + F[C](F)F                        408
C-H   [CH2]C(=O)N1CCC(C(F)(F)F)CC1=O + [H] (hydrogen atom)  409
C-H   CC(=O)N1CC[C](C(F)(F)F)CC1=O + [H] (hydrogen atom)    411
C-H   CC(=O)N1C[CH]C(C(F)(F)F)CC1=O + [H] (hydrogen atom)   416
C-F   CC(=O)N1CCC([C](F)F)CC1=O + [F] (fluorine atom)       534